Distorted molecules: calculated positions (Å) and forces (kJ/mol/Å, ±0.9); atoms in the order of the SMILES, hydrogens last

FC1=CCC[C@H]1c1ccc(F)cc1:

Energy above the relaxed shape: 25.2 kJ/mol

atom x y z Fx Fy Fz
F1 -1.305 -1.975 1.343 2.5 -4.7 -21.5
C2 -0.591 -1.914 0.208 -16.4 21.5 15.9
C3 -0.706 -2.732 -0.833 29.3 44.5 40.8
C4 0.355 -2.404 -1.840 81.7 -75.5 -24.4
C5 0.896 -1.026 -1.388 -111.9 -65.6 57.1
C6 0.495 -0.892 0.120 135.5 -24.9 -19.3
C7 0.170 0.518 0.563 -27.5 -139.1 -61.7
C8 -1.015 1.056 0.118 -42.3 254.5 61.5
C9 -1.356 2.405 0.455 200.9 -219.3 64.3
C10 -0.470 3.093 1.289 -113.9 -50.5 -107.3
F11 -0.814 4.340 1.613 22.3 42.3 35.3
C12 0.702 2.534 1.730 42.5 23.8 26.1
C13 1.026 1.243 1.358 28.8 -21.0 0.5
H14 -1.386 -3.552 -0.866 -25.8 -36.6 -14.9
H15 1.186 -3.169 -1.790 -84.0 57.3 -17.3
H16 -0.042 -2.392 -2.869 31.0 0.6 32.8
H17 0.340 -0.298 -1.921 -52.4 87.6 -50.3
H18 1.924 -0.862 -1.619 74.3 -1.0 13.8
H19 1.352 -1.267 0.710 -28.6 17.8 5.9
H20 -1.684 0.498 -0.490 -39.2 -42.8 -37.6
H21 -2.264 2.812 0.154 -124.0 77.0 -44.7
H22 1.364 3.107 2.343 21.3 26.3 26.1
H23 1.954 0.764 1.651 -4.2 27.9 19.0

CC(=O)CCC(=N)N(C)C:

Energy above the relaxed shape: 525.5 kJ/mol

atom x y z Fx Fy Fz
C1 0.724 3.132 1.893 674.3 -166.3 -73.2
C2 0.987 1.617 1.736 -91.6 186.5 46.4
O3 1.352 0.938 2.694 -41.3 76.5 -190.7
C4 0.578 1.127 0.315 -360.5 -825.2 1301.6
C5 1.077 -0.354 0.374 -606.6 -114.1 95.5
C6 0.499 -0.965 -0.823 -91.5 -117.9 -176.9
N7 1.167 -1.365 -1.801 462.8 -93.7 -176.7
N8 -0.849 -1.069 -1.073 -552.6 -53.5 166.9
C9 -1.768 -1.462 0.140 84.8 250.5 -314.5
C10 -1.497 -1.766 -2.288 671.3 -580.0 801.4
H11 -0.078 3.519 1.524 -505.4 153.4 -250.7
H12 0.790 3.417 2.867 30.6 57.1 274.5
H13 1.578 3.739 1.337 -132.6 -134.7 94.1
H14 -0.498 1.213 0.290 -31.8 -21.0 -5.5
H15 0.927 1.557 -0.361 554.9 673.7 -1002.2
H16 2.080 -0.456 0.273 281.9 -16.0 36.6
H17 0.562 -1.053 1.234 176.4 226.5 -130.7
H18 2.242 -1.279 -1.625 -238.8 4.1 -38.3
H19 -2.815 -1.237 -0.055 8.5 -0.5 -53.1
H20 -1.644 -2.485 0.206 28.2 -197.4 118.1
H21 -1.494 -0.779 0.882 51.8 5.7 179.0
H22 -1.154 -2.936 -2.316 -110.6 242.1 34.2
H23 -1.023 -1.422 -2.993 472.1 331.6 -731.7
H24 -2.412 -1.643 -2.464 -734.1 112.6 -4.5

CBOc1ccccc1:

Energy above the relaxed shape: 32.8 kJ/mol

atom x y z Fx Fy Fz
C1 1.733 -1.668 -2.561 15.7 14.4 -157.8
B2 0.669 -1.062 -1.679 -155.5 32.9 94.4
O3 1.023 -0.399 -0.550 77.1 -20.4 5.2
C4 0.167 0.169 0.350 -113.2 130.9 -294.5
C5 0.290 -0.083 1.646 100.9 -105.0 365.7
C6 -0.565 0.545 2.591 113.8 -111.8 24.4
C7 -1.548 1.380 2.130 -37.2 39.3 108.6
C8 -1.693 1.658 0.787 161.1 -115.9 -45.3
C9 -0.811 1.080 -0.121 -14.0 -48.3 58.7
H10 1.615 -2.725 -2.693 -25.6 -62.2 -4.5
H11 2.726 -1.495 -2.257 114.4 25.3 59.7
H12 1.664 -1.245 -3.578 -15.6 -13.9 21.7
H13 -0.523 -1.166 -1.880 33.1 -0.5 -10.8
H14 1.092 -0.776 2.018 -87.4 72.7 -51.8
H15 -0.402 0.309 3.673 -36.3 39.6 -115.1
H16 -2.189 1.852 2.851 -27.3 13.2 9.8
H17 -2.441 2.287 0.440 -117.6 103.9 -46.7
H18 -0.927 1.256 -1.174 13.6 5.7 -21.7